Effects of one substituent, calculated (gas phase):

Length of the C-C bond

substituent        molecule                      length of the C-C bond (Å)
acetoxy            CC(=O)CCc1cccc(OC(C)=O)c1     1.505
chloro             CC(=O)CCc1cccc(Cl)c1          1.506
methoxy            COc1cccc(CCC(C)=O)c1          1.507
H                  CC(=O)CCc1ccccc1              1.506
methylsulfonyl     CC(=O)CCc1cccc(S(C)(=O)=O)c1  1.506
carboxy            CC(=O)CCc1cccc(C(=O)O)c1      1.506
cyano              CC(=O)CCc1cccc(C#N)c1         1.506
formyl             CC(=O)CCc1cccc(C=O)c1         1.506
dimethylphosphino  CC(=O)CCc1cccc(P(C)C)c1       1.506

Length of the C=O bond

substituent     molecule                        length of the C=O bond (Å)
2-hydroxyethyl  CN(Cc1ccco1)C(=O)CCCO           1.227
4-chlorophenyl  CN(Cc1ccco1)C(=O)Cc1ccc(Cl)cc1  1.223
mercapto        CN(Cc1ccco1)C(=O)CS             1.224
difluoromethyl  CN(Cc1ccco1)C(=O)CC(F)F         1.222
ethyl           CCCC(=O)N(C)Cc1ccco1            1.222
H               CC(=O)N(C)Cc1ccco1              1.222